**Geometry (calculated, isolated molecules, Å, at the energy minimum)**

**CS(=O)(=O)[C@H]1NC(=O)NC1=O, C4H6N2O4S**

Rotational constants (GHz): 1.679, 0.866, 0.677

17
CS(=O)(=O)[C@H]1NC(=O)NC1=O
C -0.202 0.377 2.437
S -0.131 -0.802 1.134
O 0.761 -1.865 1.492
O -1.458 -1.094 0.685
C 0.705 0.095 -0.206
N 0.895 -0.796 -1.310
C 0.026 -0.517 -2.343
O -0.172 -1.155 -3.338
N -0.566 0.713 -2.018
C -0.223 1.164 -0.777
O -0.576 2.174 -0.222
H -0.731 1.256 2.079
H 0.809 0.616 2.754
H -0.749 -0.110 3.242
H 1.625 0.519 0.194
H 1.217 -1.741 -1.183
H -1.229 1.165 -2.622

**C[S@](=O)[C@H]1NC(=O)NC1=O, C4H6N2O3S**

Rotational constants (GHz): 1.941, 0.959, 0.689

16
C[S@](=O)[C@H]1NC(=O)NC1=O
C 1.006 -1.249 1.911
S 1.257 -0.892 0.175
O 2.569 -0.223 0.027
C 0.048 0.502 0.109
N 0.244 1.224 -1.111
C -0.771 1.005 -2.009
O -0.846 1.353 -3.155
N -1.753 0.293 -1.299
C -1.371 -0.030 -0.027
O -1.998 -0.637 0.805
H -0.047 -1.485 2.066
H 1.310 -0.378 2.488
H 1.634 -2.101 2.156
H 0.190 1.104 1.006
H 1.166 1.467 -1.435
H -2.638 0.047 -1.707

**Cc1ccc([C@H]2NC(=O)NC2=O)cc1, C10H10N2O2**

Rotational constants (GHz): 1.546, 0.406, 0.359

24
Cc1ccc([C@H]2NC(=O)NC2=O)cc1
C -2.420 -2.828 -1.303
C -1.608 -1.632 -0.893
C -1.039 -1.554 0.377
C -0.263 -0.463 0.750
C -0.046 0.581 -0.144
C 0.835 1.753 0.218
N 0.850 2.092 1.625
C 2.038 1.790 2.233
O 2.306 1.821 3.406
N 2.914 1.437 1.199
C 2.313 1.420 -0.035
O 2.827 1.184 -1.096
C -0.613 0.514 -1.413
C -1.384 -0.581 -1.781
H -2.899 -3.291 -0.442
H -3.193 -2.551 -2.018
H -1.787 -3.580 -1.775
H -1.206 -2.356 1.085
H 0.170 -0.429 1.742
H 0.576 2.613 -0.401
H 0.018 2.130 2.185
H 3.882 1.225 1.365
H -0.448 1.320 -2.116
H -1.822 -0.617 -2.770

**O=C1NC(=O)[C@H](B(O)O)N1, C3H5BN2O4**

Rotational constants (GHz): 2.164, 1.110, 0.784

15
O=C1NC(=O)[C@H](B(O)O)N1
O -2.497 1.998 -0.049
C -1.419 1.471 -0.133
N -0.714 1.248 -1.333
C 0.405 0.489 -1.156
O 1.151 0.054 -2.008
C 0.525 0.261 0.334
B 0.650 -1.291 0.668
O 1.333 -2.120 -0.148
O 0.069 -1.725 1.814
N -0.627 0.968 0.861
H -1.079 1.526 -2.227
H 1.460 0.742 0.646
H 1.608 -1.671 -0.960
H 0.191 -2.666 1.958
H -1.056 0.715 1.733